## Conformers (calculated, gas phase, atoms numbered as in the SMILES, hydrogens last, ±0.004 eV)

### NCn1nccc1OC(=O)c1cnnc(B(O)O)c1

{"conformer": "1", "shape": "H20-N1-C2-N3 -61°; N1-C2-N3-N4 72°; C6-C7-O8-C9 -110°; C7-O8-C9-O10 -5°; O8-C9-C11-C12 177°; hydrogen bond O17-H···N14 2.27 Å", "relative_energy_ev": 0.000}
{"conformer": "2", "shape": "H20-N1-C2-N3 -61°; N1-C2-N3-N4 72°; C6-C7-O8-C9 -109°; C7-O8-C9-O10 -5°; O8-C9-C11-C12 0°; hydrogen bond O17-H···N14 2.26 Å", "relative_energy_ev": 0.003}
{"conformer": "3", "shape": "H20-N1-C2-N3 61°; N1-C2-N3-N4 86°; C6-C7-O8-C9 2°; C7-O8-C9-O10 -1°; O8-C9-C11-C12 179°; hydrogen bond O17-H···N14 2.26 Å", "relative_energy_ev": 0.047}
{"conformer": "4", "shape": "H20-N1-C2-N3 74°; N1-C2-N3-N4 -101°; C6-C7-O8-C9 -1°; C7-O8-C9-O10 -5°; O8-C9-C11-C12 171°; hydrogen bond O18-H···N14 2.25 Å", "relative_energy_ev": 0.117}
{"conformer": "5", "shape": "H20-N1-C2-N3 59°; N1-C2-N3-N4 -82°; C6-C7-O8-C9 -4°; C7-O8-C9-O10 0°; O8-C9-C11-C12 -1°; hydrogen bond O17-H···N14 2.21 Å", "relative_energy_ev": 0.233}

### NCn1ncnc1Cc1cccnn1

{"conformer": "1", "shape": "H15-N1-C2-N3 -58°; N1-C2-N3-N4 88°; N6-C7-C8-C9 -81°; C7-C8-C9-C10 90°; hydrogen bond N1-H···N14 2.27 Å", "relative_energy_ev": 0.000}
{"conformer": "2", "shape": "H15-N1-C2-N3 -58°; N1-C2-N3-N4 72°; N6-C7-C8-C9 98°; C7-C8-C9-C10 -70°", "relative_energy_ev": 0.068}

### NCn1nnnc1OC(F)(F)F

{"conformer": "1", "shape": "H13-N1-C2-N3 63°; N1-C2-N3-N4 82°; N6-C7-O8-C9 7°; C7-O8-C9-F10 177°", "relative_energy_ev": 0.000}
{"conformer": "2", "shape": "H13-N1-C2-N3 156°; N1-C2-N3-N4 95°; N6-C7-O8-C9 1°; C7-O8-C9-F10 179°", "relative_energy_ev": 0.085}
{"conformer": "3", "shape": "H13-N1-C2-N3 156°; N1-C2-N3-N4 95°; N6-C7-O8-C9 -10°; C7-O8-C9-F10 64°", "relative_energy_ev": 0.086}

### NCn1nnnc1Sc1snnc1S(=O)(=O)c1nnno1

{"conformer": "1", "shape": "H22-N1-C2-N3 60°; N1-C2-N3-N4 70°; N6-C7-S8-C9 -39°; C7-S8-C9-S10 118°; N12-C13-S14-O15 158°; hydrogen bond N1-H···O15 2.24 Å", "relative_energy_ev": 0.000}
{"conformer": "2", "shape": "H22-N1-C2-N3 61°; N1-C2-N3-N4 -58°; N6-C7-S8-C9 48°; C7-S8-C9-S10 -98°; N12-C13-S14-O15 14°; hydrogen bond N1-H···O16 2.24 Å", "relative_energy_ev": 0.081}
{"conformer": "3", "shape": "H22-N1-C2-N3 -62°; N1-C2-N3-N4 59°; N6-C7-S8-C9 -47°; C7-S8-C9-S10 100°; N12-C13-S14-O15 -16°; hydrogen bond N1-H···O16 2.23 Å", "relative_energy_ev": 0.083}
{"conformer": "4", "shape": "H22-N1-C2-N3 -67°; N1-C2-N3-N4 -104°; N6-C7-S8-C9 -45°; C7-S8-C9-S10 131°; N12-C13-S14-O15 163°", "relative_energy_ev": 0.103}
{"conformer": "5", "shape": "H22-N1-C2-N3 62°; N1-C2-N3-N4 57°; N6-C7-S8-C9 -50°; C7-S8-C9-S10 94°; N12-C13-S14-O15 -133°; hydrogen bond N1-H···O15 2.22 Å", "relative_energy_ev": 0.127}

### NN(B(O)OCO)[C@@H]1C[C@@H]2CCC[C@H]2[C@H](OC(F)(F)F)[C@@H]1[N+](=O)[O-]

{"conformer": "1", "shape": "H25-N1-N2-B3 65°; N1-N2-B3-O4 169°; N2-B3-O4-H27 166°; N2-B3-O5-C6 165°; B3-O5-C6-O7 61°; N2 on C8 equatorial; C11 on C10 equatorial; C13 on C14 equatorial; O16 on C15 equatorial; N22 on C21 axial; hydrogen bond O4-H···O7 2.06 Å", "relative_energy_ev": 0.000}
{"conformer": "2", "shape": "H25-N1-N2-B3 65°; N1-N2-B3-O4 -11°; N2-B3-O4-H27 167°; N2-B3-O5-C6 166°; B3-O5-C6-O7 60°; N2 on C8 equatorial; C11 on C10 equatorial; C13 on C14 equatorial; O16 on C15 equatorial; N22 on C21 axial; hydrogen bond O4-H···O7 2.06 Å", "relative_energy_ev": 0.002}
{"conformer": "3", "shape": "H25-N1-N2-B3 -55°; N1-N2-B3-O4 -7°; N2-B3-O4-H27 2°; N2-B3-O5-C6 179°; B3-O5-C6-O7 66°; N2 on C8 equatorial; C11 on C10 equatorial; C13 on C14 equatorial; O16 on C15 equatorial; N22 on C21 axial; hydrogen bond O7-H···O4 2.25 Å", "relative_energy_ev": 0.036}

### NN(B(O)OCO)[C@@H]1C[C@@H]2CCC[C@H]2[C@H](OC(F)(F)F)[C@H]1[N+](=O)[O-]

{"conformer": "1", "shape": "H25-N1-N2-B3 -55°; N1-N2-B3-O4 -6°; N2-B3-O4-H27 165°; N2-B3-O5-C6 172°; B3-O5-C6-O7 58°; N2 on C8 equatorial; C11 on C10 equatorial; C13 on C14 equatorial; O16 on C15 equatorial; N22 on C21 equatorial; hydrogen bond O4-H···O7 2.09 Å", "relative_energy_ev": 0.000}
{"conformer": "2", "shape": "H25-N1-N2-B3 58°; N1-N2-B3-O4 169°; N2-B3-O4-H27 -25°; N2-B3-O5-C6 168°; B3-O5-C6-O7 -90°; N2 on C8 equatorial; C11 on C10 equatorial; C13 on C14 equatorial; O16 on C15 equatorial; N22 on C21 equatorial; hydrogen bond O4-H···O23 2.14 Å", "relative_energy_ev": 0.109}
{"conformer": "3", "shape": "H25-N1-N2-B3 72°; N1-N2-B3-O4 -8°; N2-B3-O4-H27 5°; N2-B3-O5-C6 -159°; B3-O5-C6-O7 130°; N2 on C8 equatorial; C11 on C10 equatorial; C13 on C14 equatorial; O16 on C15 equatorial; N22 on C21 equatorial; hydrogen bond O7-H···O23 2.28 Å", "relative_energy_ev": 0.224}
{"conformer": "4", "shape": "H25-N1-N2-B3 -124°; N1-N2-B3-O4 178°; N2-B3-O4-H27 -180°; N2-B3-O5-C6 -17°; B3-O5-C6-O7 -61°; N2 on C8 equatorial; C11 on C10 equatorial; C13 on C14 equatorial; O16 on C15 equatorial; N22 on C21 equatorial", "relative_energy_ev": 0.244}